**Effects of one substituent (calculated, gas phase, 298.15 K, machine-learned potential, ±0.02 eV)**

Bond dissociation enthalpy:

| substituent | molecule | product | bond dissociation enthalpy (eV) |
| --- | --- | --- | --- |
| trimethylsilyl | C[Si](C)(C)COC(=O)CC(F)(F)F | C[Si](C)(C)C[O] + O=[C]CC(F)(F)F | 3.975 |
| fluoro | O=C(CC(F)(F)F)OCF | O=[C]CC(F)(F)F + [O]CF | 4.066 |
| bromo | O=C(CC(F)(F)F)OCBr | O=[C]CC(F)(F)F + [O]CBr | 4.145 |
| chloro | O=C(CC(F)(F)F)OCCl | O=[C]CC(F)(F)F + [O]CCl | 4.147 |
| acetoxy | CC(=O)OCOC(=O)CC(F)(F)F | CC(=O)OC[O] + O=[C]CC(F)(F)F | 4.176 |
| methoxy | COCOC(=O)CC(F)(F)F | COC[O] + O=[C]CC(F)(F)F | 4.194 |
| methylthio | CSCOC(=O)CC(F)(F)F | CSC[O] + O=[C]CC(F)(F)F | 4.207 |
| nitro | O=C(CC(F)(F)F)OC[N+](=O)[O-] | O=[C]CC(F)(F)F + [O]C[N+](=O)[O-] | 4.245 |
| carbamoyl | NC(=O)COC(=O)CC(F)(F)F | NC(=O)C[O] + O=[C]CC(F)(F)F | 4.264 |
| hydroxy | O=C(CC(F)(F)F)OCO | O=[C]CC(F)(F)F + [O]CO | 4.287 |
| cyano | N#CCOC(=O)CC(F)(F)F | N#CC[O] + O=[C]CC(F)(F)F | 4.299 |
| methylsulfonyl | CS(=O)(=O)COC(=O)CC(F)(F)F | CS(=O)(=O)C[O] + O=[C]CC(F)(F)F | 4.301 |
| trifluoromethyl | O=C(CC(F)(F)F)OCC(F)(F)F | O=[C]CC(F)(F)F + [O]CC(F)(F)F | 4.305 |
| mercapto | O=C(CC(F)(F)F)OCS | O=[C]CC(F)(F)F + [O]CS | 4.307 |
| acetyl | CC(=O)COC(=O)CC(F)(F)F | CC(=O)C[O] + O=[C]CC(F)(F)F | 4.313 |
| formyl | O=CCOC(=O)CC(F)(F)F | [O]CC=O + O=[C]CC(F)(F)F | 4.322 |
| tert-butyl | CC(C)(C)COC(=O)CC(F)(F)F | CC(C)(C)C[O] + O=[C]CC(F)(F)F | 4.327 |
| hydroxymethyl | O=C(CC(F)(F)F)OCCO | O=[C]CC(F)(F)F + [O]CCO | 4.331 |
| ethynyl | C#CCOC(=O)CC(F)(F)F | C#CC[O] + O=[C]CC(F)(F)F | 4.332 |
| dimethylamino | CN(C)COC(=O)CC(F)(F)F | CN(C)C[O] + O=[C]CC(F)(F)F | 4.339 |
| cyclopropyl | O=C(CC(F)(F)F)OCC1CC1 | O=[C]CC(F)(F)F + [O]CC1CC1 | 4.341 |
| aminomethyl | NCCOC(=O)CC(F)(F)F | NCC[O] + O=[C]CC(F)(F)F | 4.347 |
| vinyl | C=CCOC(=O)CC(F)(F)F | C=CC[O] + O=[C]CC(F)(F)F | 4.349 |
| ethyl | CCCOC(=O)CC(F)(F)F | CCC[O] + O=[C]CC(F)(F)F | 4.350 |
| phenyl | O=C(CC(F)(F)F)OCc1ccccc1 | O=[C]CC(F)(F)F + [O]Cc1ccccc1 | 4.350 |
| isopropyl | CC(C)COC(=O)CC(F)(F)F | CC(C)C[O] + O=[C]CC(F)(F)F | 4.351 |
| benzyl | O=C(CC(F)(F)F)OCCc1ccccc1 | O=[C]CC(F)(F)F + [O]CCc1ccccc1 | 4.353 |
| H | COC(=O)CC(F)(F)F | C[O] + O=[C]CC(F)(F)F | 4.355 |
| methyl | CCOC(=O)CC(F)(F)F | CC[O] + O=[C]CC(F)(F)F | 4.358 |
| amino | NCOC(=O)CC(F)(F)F | NC[O] + O=[C]CC(F)(F)F | 4.361 |
| carboxy | O=C(O)COC(=O)CC(F)(F)F | [O]CC(=O)O + O=[C]CC(F)(F)F | 4.382 |
| acetamido | CC(=O)NCOC(=O)CC(F)(F)F | CC(=O)NC[O] + O=[C]CC(F)(F)F | 4.384 |
| methoxycarbonyl | COC(=O)COC(=O)CC(F)(F)F | COC(=O)C[O] + O=[C]CC(F)(F)F | 4.425 |

Loss of water:

| substituent | molecule | product | reaction enthalpy (eV) |
| --- | --- | --- | --- |
| carbamoyl | COc1ccc(C(N)(O)CC(N)=O)cc1 | COc1ccc(C(N)=CC(N)=O)cc1 + O | 0.181 |
| silyl | COc1ccc(C(N)(O)C[SiH3])cc1 | COc1ccc(C(N)=C[SiH3])cc1 + O | 0.327 |
| chloromethyl | COc1ccc(C(N)(O)CCCl)cc1 | COc1ccc(C(N)=CCCl)cc1 + O | 0.401 |
| dimethylamino | COc1ccc(C(N)(O)CN(C)C)cc1 | COc1ccc(C(N)=CN(C)C)cc1 + O | 0.413 |
| cyclobutyl | COc1ccc(C(N)(O)CC2CCC2)cc1 | COc1ccc(C(N)=CC2CCC2)cc1 + O | 0.460 |
| H | COc1ccc(C(C)(N)O)cc1 | C=C(N)c1ccc(OC)cc1 + O | 0.484 |

Proton affinity:

| substituent | molecule | product | proton affinity (eV) |
| --- | --- | --- | --- |
| nitro | COC(=S)C[N+](=O)[O-] | C[OH+]C(=S)C[N+](=O)[O-] | 7.125 |
| cyano | COC(=S)CC#N | C[OH+]C(=S)CC#N | 7.309 |
| 4-cyanophenyl | COC(=S)Cc1ccc(C#N)cc1 | C[OH+]C(=S)Cc1ccc(C#N)cc1 | 7.429 |
| trifluoromethyl | COC(=S)CC(F)(F)F | C[OH+]C(=S)CC(F)(F)F | 7.457 |
| trifluoromethoxy | COC(=S)COC(F)(F)F | C[OH+]C(=S)COC(F)(F)F | 7.513 |
| H | COC(C)=S | C[OH+]C(C)=S | 7.558 |
| chloro | COC(=S)CCl | C[OH+]C(=S)CCl | 7.593 |
| 4-nitrophenyl | COC(=S)Cc1ccc([N+](=O)[O-])cc1 | C[OH+]C(=S)Cc1ccc([N+](=O)[O-])cc1 | 7.604 |
| bromo | COC(=S)CBr | C[OH+]C(=S)CBr | 7.610 |
| methyl | CCC(=S)OC | CCC(=S)[OH+]C | 7.625 |
| difluoromethyl | COC(=S)CC(F)F | C[OH+]C(=S)CC(F)F | 7.660 |
| ethyl | CCCC(=S)OC | CCCC(=S)[OH+]C | 7.672 |
| 4-pyridyl | COC(=S)Cc1ccncc1 | C[OH+]C(=S)Cc1ccncc1 | 7.723 |
| 4-(trifluoromethyl)phenyl | COC(=S)Cc1ccc(C(F)(F)F)cc1 | C[OH+]C(=S)Cc1ccc(C(F)(F)F)cc1 | 7.733 |
| cyanomethyl | COC(=S)CCC#N | C[OH+]C(=S)CCC#N | 7.748 |
| isopropyl | COC(=S)CC(C)C | C[OH+]C(=S)CC(C)C | 7.749 |
| ethynyl | C#CCC(=S)OC | C#CCC(=S)[OH+]C | 7.784 |
| hydroxy | COC(=S)CO | C[OH+]C(=S)CO | 7.786 |
| mercapto | COC(=S)CS | C[OH+]C(=S)CS | 7.829 |
| 4-chlorophenyl | COC(=S)Cc1ccc(Cl)cc1 | C[OH+]C(=S)Cc1ccc(Cl)cc1 | 7.851 |
| tert-butyl | COC(=S)CC(C)(C)C | C[OH+]C(=S)CC(C)(C)C | 7.854 |
| vinyl | C=CCC(=S)OC | C=CCC(=S)[OH+]C | 7.855 |
| 4-fluorophenyl | COC(=S)Cc1ccc(F)cc1 | C[OH+]C(=S)Cc1ccc(F)cc1 | 7.861 |
| cyclobutyl | COC(=S)CC1CCC1 | C[OH+]C(=S)CC1CCC1 | 7.874 |
| chloromethyl | COC(=S)CCCl | C[OH+]C(=S)CCCl | 7.881 |
| fluoromethyl | COC(=S)CCF | C[OH+]C(=S)CCF | 7.892 |
| phenoxy | COC(=S)COc1ccccc1 | C[OH+]C(=S)COc1ccccc1 | 7.951 |
| cyclopropyl | COC(=S)CC1CC1 | C[OH+]C(=S)CC1CC1 | 7.958 |
| isopropenyl | C=C(C)CC(=S)OC | C=C(C)CC(=S)[OH+]C | 7.963 |
| trimethylsilyl | COC(=S)C[Si](C)(C)C | C[OH+]C(=S)C[Si](C)(C)C | 7.974 |
| phenyl | COC(=S)Cc1ccccc1 | C[OH+]C(=S)Cc1ccccc1 | 7.981 |
| methylthio | COC(=S)CSC | C[OH+]C(=S)CSC | 8.039 |
| 4-methylphenyl | COC(=S)Cc1ccc(C)cc1 | C[OH+]C(=S)Cc1ccc(C)cc1 | 8.058 |
| propargyl | C#CCCC(=S)OC | C#CCCC(=S)[OH+]C | 8.075 |
| allyl | C=CCCC(=S)OC | C=CCCC(=S)[OH+]C | 8.075 |
| methoxy | COCC(=S)OC | COCC(=S)[OH+]C | 8.086 |
| 2-furyl | COC(=S)Cc1ccco1 | C[OH+]C(=S)Cc1ccco1 | 8.090 |
| 4-methoxyphenyl | COC(=S)Cc1ccc(OC)cc1 | COc1ccc(CC(=S)[OH+]C)cc1 | 8.093 |
| 4-aminophenyl | COC(=S)Cc1ccc(N)cc1 | C[OH+]C(=S)Cc1ccc(N)cc1 | 8.182 |
| benzyl | COC(=S)CCc1ccccc1 | C[OH+]C(=S)CCc1ccccc1 | 8.187 |